Relaxed molecules, computed positions (bohr). Atoms in the order of the SMILES, hydrogens last

Positions:
C1 -0.794 8.873 0.946
O2 0.776 7.864 -0.969
C3 1.462 5.405 -0.741
C4 3.030 4.471 -2.648
C5 3.837 1.985 -2.569
C6 3.119 0.351 -0.606
Si7 4.071 -3.023 -0.598
C8 1.510 -5.035 -2.041
C9 -0.926 -4.695 -0.626
C10 -2.681 -2.869 -1.367
C11 -4.892 -2.469 -0.009
C12 -5.329 -3.918 2.120
F13 -7.469 -3.550 3.445
C14 -3.639 -5.738 2.930
C15 -1.437 -6.109 1.543
C16 1.551 1.333 1.274
C17 0.717 3.830 1.232
H18 -1.100 10.836 0.448
H19 0.118 8.763 2.791
H20 -2.607 7.891 1.018
H21 3.591 5.728 -4.156
H22 5.062 1.305 -4.062
H23 4.462 -3.892 2.029
H24 6.440 -3.324 -2.055
H25 2.107 -7.009 -2.011
H26 1.283 -4.491 -4.016
H27 -2.309 -1.734 -3.027
H28 -6.262 -1.067 -0.578
H29 -4.051 -6.834 4.601
H30 -0.097 -7.525 2.159
H31 0.943 0.138 2.822
H32 -0.494 4.508 2.725

SMILES: COc1ccc([SiH2]Cc2ccc(F)cc2)cc1


Positions:
C1 -11.459 4.977 -1.163
O2 -9.896 3.046 -0.103
C3 -7.440 3.216 -0.743
O4 -6.611 4.856 -2.096
C5 -5.968 1.165 0.425
C6 -3.467 0.990 0.020
C7 -1.887 -0.955 1.086
C8 0.622 -1.096 0.650
C9 2.207 -3.049 1.719
C10 4.711 -3.310 1.378
C11 6.432 -1.672 -0.157
C12 7.663 -3.226 -2.255
C13 8.450 -0.499 1.546
H14 -10.824 6.830 -0.544
H15 -11.399 4.900 -3.215
H16 -13.350 4.594 -0.479
H17 -6.973 -0.172 1.598
H18 -2.589 2.400 -1.179
H19 -2.779 -2.357 2.288
H20 1.478 0.320 -0.555
H21 1.249 -4.418 2.905
H22 5.634 -4.886 2.315
H23 5.351 -0.148 -1.026
H24 6.251 -4.009 -3.531
H25 8.964 -2.068 -3.353
H26 8.735 -4.794 -1.453
H27 7.599 0.683 3.001
H28 9.544 -1.974 2.481
H29 9.750 0.657 0.443

SMILES: COC(=O)/C=C/C=C/C=C\C(C)C


Positions:
N1 1.074 -4.860 5.973
C2 0.156 -3.482 3.920
C3 1.628 -3.139 1.757
C4 0.760 -1.662 -0.228
C5 -1.596 -0.473 -0.121
C6 -2.569 1.104 -2.190
C7 -1.260 2.757 -3.594
C8 1.411 3.438 -3.202
C9 2.533 5.583 -4.538
O10 3.078 3.065 -5.329
C11 -3.080 -0.882 2.026
C12 -2.221 -2.340 4.023
H13 2.398 -6.148 5.524
H14 -0.274 -5.607 7.083
H15 3.455 -4.046 1.627
H16 1.912 -1.475 -1.906
H17 -4.570 0.908 -2.589
H18 -2.219 3.731 -5.120
H19 2.241 2.900 -1.412
H20 4.101 6.584 -3.689
H21 1.372 6.661 -5.834
H22 -4.933 -0.023 2.139
H23 -3.395 -2.601 5.679

SMILES: Nc1ccc(/C=C\[C@@H]2CO2)cc1


Positions:
O1 0.329 0.172 6.483
C2 -0.925 2.378 5.617
C3 -3.394 1.825 4.256
C4 -3.092 0.597 1.633
C5 -1.632 2.281 -0.119
C6 0.390 1.553 -1.438
C7 1.440 -1.077 -1.409
C8 1.343 -2.315 -4.038
C9 2.907 -0.966 -6.013
O10 5.448 -0.872 -5.135
C11 0.074 -2.720 0.453
C12 -1.950 -1.996 1.774
H13 0.733 -0.836 5.028
H14 -1.308 3.494 7.301
H15 0.320 3.489 4.396
H16 -4.417 3.606 4.019
H17 -4.554 0.607 5.453
H18 -5.014 0.393 0.882
H19 -2.272 4.223 -0.259
H20 1.351 2.926 -2.615
H21 3.438 -0.986 -0.883
H22 -0.618 -2.393 -4.677
H23 2.024 -4.257 -3.877
H24 2.182 0.942 -6.338
H25 2.793 -2.000 -7.798
H26 6.472 -0.109 -6.416
H27 0.778 -4.633 0.669
H28 -2.842 -3.322 3.055

SMILES: OCC[C@H]1C=C[C@H](CCO)C=C1